## Reaction enthalpies from bond strengths, calculated (isolated molecules, 298.15 K, bond dissociation enthalpies in kJ/mol, ±2 kJ/mol)

C=C(C)C=C(C)C1CC1 + CCl -> C=C(C)C + CC(=CCl)C1CC1
Broken: C-C in C=C(C)C=C(C)C1CC1 464, C-Cl in CCl 350
Formed: C-C in C=C(C)C 415, C-Cl in CC(=CCl)C1CC1 403
ΔH = 814 - 818 = -4 kJ/mol